**Tautomers (computed, isolated molecules, 298.15 K, ±2 to 4 kJ/mol)**

tautomer A	tautomer B	ΔH (A to B) (kJ/mol)	ΔG (A to B) (kJ/mol)
NS(=O)(=O)C1(C(F)(F)NC(=O)c2ccnnc2)CNC2OCCC21	NS(=O)(=O)C1(C(F)(F)N=C(O)c2ccnnc2)CNC2OCCC21	42	45
C#CCN(C)C(=O)CC(N)=O	C#CCN(C)C(O)=CC(=N)O	89	95
C#CCN(C)C(=O)CC(N)=O	C#CCN(C)C(O)=CC(N)=O	29	35
C#CCN(C)C(=O)CC(N)=O	C#CCN(C)C(=O)CC(=N)O	52	55
C#CCN(C)C(=O)CC(N)=O	C#CCN(C)C(=O)C=C(N)O	30	35